## Calculated proton affinity by substituent (gas phase, 298.15 K, from a machine-learned potential, ±0.6 kcal/mol)

substituent	molecule	product	proton affinity (kcal/mol)
cyano	N#CCC(=O)Oc1ccccc1	N#CCC(=O)[OH+]c1ccccc1	171.7
cyanomethyl	N#CCCC(=O)Oc1ccccc1	N#CCCC(=O)[OH+]c1ccccc1	176.4
fluoro	O=C(CF)Oc1ccccc1	O=C(CF)[OH+]c1ccccc1	176.6
bromo	O=C(CBr)Oc1ccccc1	O=C(CBr)[OH+]c1ccccc1	178.4
chloromethyl	O=C(CCCl)Oc1ccccc1	O=C(CCCl)[OH+]c1ccccc1	179.8